# Vibrations (calculated, gas phase, harmonic)

## CC(C)c1cc(S)cc(N(C)C)c1, C11H17NS

Vibrational wavenumbers, cm⁻¹: 28, 55, 90, 99, 129, 144, 159, 174, 194, 228, 235, 256, 274, 291, 325, 343, 400, 406, 455, 530, 552, 575, 597, 639, 705, 837, 841, 843, 849, 852, 932, 935, 939, 974, 1003, 1028, 1087, 1091, 1135, 1140, 1152, 1157, 1188, 1202, 1250, 1268, 1313, 1347, 1351, 1372, 1384, 1402, 1421, 1449, 1480, 1481, 1492, 1496, 1496, 1497, 1508, 1515, 1518, 1522, 1539, 1623, 1644, 2719, 2984, 2990, 3031, 3032, 3034, 3086, 3087, 3104, 3109, 3116, 3118, 3134, 3144, 3181, 3209, 3216
Zero-point energy: 674 kJ/mol
Entropy at 298.15 K (vibrations below 60 cm^-1 counted as 60): 508.4 J/(mol K)
Rotational constants (GHz): 0.725, 0.535, 0.331

## O=[N+]([O-])N1CCC(O)CC1, C5H10N2O3

Vibrational wavenumbers, cm⁻¹: 93, 97, 153, 177, 284, 363, 380, 412, 439, 481, 501, 613, 619, 691, 788, 799, 828, 847, 909, 948, 995, 1000, 1042, 1049, 1087, 1149, 1172, 1193, 1250, 1272, 1306, 1328, 1361, 1369, 1372, 1390, 1399, 1412, 1437, 1478, 1481, 1490, 1504, 1605, 3027, 3042, 3058, 3083, 3096, 3100, 3113, 3173, 3175, 3841
Zero-point energy: 438 kJ/mol
Entropy at 298.15 K (vibrations below 60 cm^-1 counted as 60): 384.9 J/(mol K)
Rotational constants (GHz): 2.649, 1.062, 0.906

## CSCCCCCC(=O)O, C7H14O2S

Vibrational wavenumbers, cm⁻¹: 27, 38, 48, 88, 106, 120, 143, 182, 224, 264, 295, 335, 403, 521, 532, 623, 660, 719, 734, 762, 780, 831, 887, 914, 973, 981, 1025, 1065, 1073, 1100, 1106, 1137, 1190, 1218, 1260, 1285, 1318, 1320, 1333, 1343, 1360, 1381, 1416, 1428, 1467, 1468, 1478, 1488, 1491, 1496, 1511, 1816, 3015, 3031, 3038, 3043, 3045, 3052, 3063, 3076, 3090, 3097, 3102, 3130, 3145, 3773
Zero-point energy: 541 kJ/mol
Entropy at 298.15 K (vibrations below 60 cm^-1 counted as 60): 471.8 J/(mol K)
Rotational constants (GHz): 3.045, 0.324, 0.312

## O=C1OC[C@@H](CCO)[C@@H]1c1ccccc1, C12H14O3

Vibrational wavenumbers, cm⁻¹: 36, 46, 69, 92, 129, 157, 190, 200, 256, 266, 358, 371, 378, 411, 460, 492, 529, 566, 618, 628, 670, 712, 715, 765, 821, 860, 864, 894, 922, 939, 958, 989, 1009, 1011, 1020, 1051, 1069, 1085, 1096, 1106, 1120, 1144, 1175, 1178, 1199, 1204, 1225, 1236, 1246, 1291, 1305, 1330, 1348, 1365, 1388, 1398, 1408, 1412, 1424, 1482, 1489, 1514, 1529, 1536, 1633, 1654, 1849, 3018, 3019, 3040, 3042, 3057, 3073, 3100, 3133, 3172, 3173, 3190, 3200, 3211, 3802
Zero-point energy: 635 kJ/mol
Entropy at 298.15 K (vibrations below 60 cm^-1 counted as 60): 480.4 J/(mol K)
Rotational constants (GHz): 0.806, 0.547, 0.384

## O=C1OC[C@@H](CCO)[C@H]1c1ccccc1, C12H14O3

Vibrational wavenumbers, cm⁻¹: 44, 47, 73, 81, 132, 138, 191, 215, 245, 276, 289, 300, 412, 419, 446, 504, 511, 559, 626, 683, 697, 714, 719, 775, 829, 859, 862, 897, 914, 934, 956, 990, 991, 1007, 1018, 1049, 1061, 1069, 1102, 1106, 1122, 1149, 1174, 1195, 1208, 1210, 1222, 1234, 1247, 1270, 1290, 1318, 1328, 1348, 1368, 1375, 1397, 1422, 1459, 1477, 1489, 1525, 1529, 1534, 1632, 1653, 1844, 3003, 3028, 3037, 3053, 3069, 3091, 3100, 3170, 3170, 3173, 3188, 3197, 3209, 3860
Zero-point energy: 635 kJ/mol
Entropy at 298.15 K (vibrations below 60 cm^-1 counted as 60): 484.3 J/(mol K)
Rotational constants (GHz): 0.764, 0.494, 0.363

## C=C[C@@H](N)O/C=C/OC(C)=O, C7H11NO3

Vibrational wavenumbers, cm⁻¹: 20, 41, 56, 70, 79, 118, 148, 221, 252, 307, 330, 354, 379, 457, 507, 543, 591, 599, 661, 702, 817, 836, 914, 929, 931, 965, 986, 1015, 1024, 1064, 1071, 1146, 1156, 1204, 1256, 1271, 1295, 1318, 1322, 1372, 1411, 1427, 1466, 1481, 1488, 1661, 1701, 1739, 1815, 3013, 3068, 3139, 3142, 3158, 3185, 3188, 3252, 3254, 3515, 3608
Zero-point energy: 467 kJ/mol
Entropy at 298.15 K (vibrations below 60 cm^-1 counted as 60): 472.5 J/(mol K)
Rotational constants (GHz): 4.170, 0.347, 0.343